Bond dissociation enthalpy by substituent, calculated (gas phase, 298.15 K, ±1.8 kJ/mol)

substituent,molecule,product,bond dissociation enthalpy (kJ/mol)
vinyl,C=CCSCF,[CH2]C=C + FC[S],254.4
ethynyl,C#CCSCF,C#C[CH2] + FC[S],259.0
methylthio,CSCSCF,[CH2]SC + FC[S],282.5
mercapto,FCSCS,FC[S] + [CH2]S,283.5
acetamido,CC(=O)NCSCF,[CH2]NC(C)=O + FC[S],284.9
carboxy,O=C(O)CSCF,[CH2]C(=O)O + FC[S],287.1
amino,NCSCF,[CH2]N + FC[S],288.3
methoxycarbonyl,COC(=O)CSCF,[CH2]C(=O)OC + FC[S],289.3
carbamoyl,NC(=O)CSCF,[CH2]C(N)=O + FC[S],296.3
cyclopropyl,FCSCC1CC1,FC[S] + [CH2]C1CC1,300.6
hydroxy,OCSCF,[CH2]O + FC[S],302.4
bromo,FCSCBr,FC[S] + [CH2]Br,304.0
methyl,CCSCF,[CH2]C + FC[S],308.0
H,CSCF,[CH3] + FC[S],309.7
ethyl,CCCSCF,[CH2]CC + FC[S],310.2
isopropyl,CC(C)CSCF,[CH2]C(C)C + FC[S],312.5
fluoro,FCSCF,[CH2]F + FC[S],314.1
benzyl,FCSCCc1ccccc1,FC[S] + [CH2]Cc1ccccc1,314.7
aminomethyl,NCCSCF,[CH2]CN + FC[S],314.8
hydroxymethyl,OCCSCF,[CH2]CO + FC[S],318.8